# Reaction enthalpies from bond strengths (calculated, gas phase, 298.15 K, bond dissociation enthalpies in kcal/mol, machine-learned potential, ±0.5 kcal/mol)

C=CC1CCCC(N(C)C)O1 + Cl -> CN(C)C1CCCC(Cl)O1 + C=C: ΔH 5.3 kcal/mol
  broken: C-C in C=CC1CCCC(N(C)C)O1 98.0, Cl-H in Cl 103.0
  formed: C-Cl in CN(C)C1CCCC(Cl)O1 85.2, C-H in C=C 110.5